# Geometry, calculated (isolated molecules, Å, at the energy minimum)

## NC[C@H](CCO)Cc1ccc(C(F)(F)F)cc1, C12H16F3NO

Rotational constants (GHz): 1.243, 0.163, 0.160

33
NC[C@H](CCO)Cc1ccc(C(F)(F)F)cc1 C12H16F3NO
N -1.494 -0.791 2.397
C -1.564 -0.269 1.025
C -0.780 1.034 0.875
C -1.488 2.272 1.438
C -1.664 2.345 2.949
O -2.666 1.494 3.455
C -0.457 1.274 -0.609
C 0.444 0.231 -1.212
C -0.017 -0.655 -2.182
C 0.816 -1.632 -2.719
C 2.129 -1.726 -2.283
C 3.042 -2.789 -2.814
F 3.244 -3.762 -1.912
F 4.249 -2.297 -3.120
F 2.558 -3.371 -3.914
C 2.612 -0.845 -1.318
C 1.773 0.124 -0.791
H -0.534 -1.016 2.626
H -2.015 -1.655 2.467
H -2.614 -0.083 0.791
H -1.188 -0.996 0.301
H 0.173 0.913 1.406
H -2.472 2.370 0.969
H -0.905 3.148 1.136
H -0.700 2.149 3.437
H -1.959 3.359 3.215
H -2.346 0.588 3.302
H 0.018 2.253 -0.703
H -1.391 1.323 -1.175
H -1.041 -0.581 -2.526
H 0.445 -2.311 -3.472
H 3.640 -0.914 -0.991
H 2.154 0.813 -0.049

## NC[C@H](CCO)c1cccs1, C8H13NOS

Rotational constants (GHz): 1.125, 0.781, 0.597

24
NC[C@H](CCO)c1cccs1 C8H13NOS
N 0.650 -1.662 -2.376
C 0.275 -0.277 -2.140
C -0.362 0.030 -0.777
C -0.748 1.510 -0.698
C -1.479 1.869 0.576
O -2.684 1.111 0.610
C 0.529 -0.381 0.355
C 0.267 -1.278 1.354
C 1.344 -1.432 2.273
C 2.412 -0.646 1.955
S 2.114 0.280 0.543
H -0.163 -2.260 -2.300
H 1.298 -1.970 -1.661
H -0.423 0.026 -2.923
H 1.169 0.340 -2.262
H -1.275 -0.563 -0.683
H 0.150 2.129 -0.771
H -1.385 1.756 -1.551
H -1.699 2.940 0.586
H -0.855 1.636 1.443
H -3.138 1.302 1.432
H -0.675 -1.803 1.424
H 1.325 -2.094 3.125
H 3.355 -0.561 2.468

## NC[C@H](CCc1ccccc1)c1ccccc1, C16H19N

Rotational constants (GHz): 0.721, 0.308, 0.268

36
NC[C@H](CCc1ccccc1)c1ccccc1 C16H19N
N -3.522 0.067 -0.336
C -2.534 1.101 -0.067
C -1.067 0.646 -0.044
C -0.159 1.819 0.330
C 1.320 1.443 0.458
C 1.562 0.399 1.515
C 1.370 0.701 2.865
C 1.552 -0.265 3.846
C 1.932 -1.557 3.492
C 2.134 -1.868 2.153
C 1.950 -0.896 1.174
C -0.681 0.011 -1.359
C -0.601 0.773 -2.528
C -0.270 0.185 -3.743
C -0.016 -1.182 -3.813
C -0.097 -1.952 -2.659
C -0.428 -1.357 -1.445
H -3.460 -0.663 0.362
H -3.326 -0.373 -1.226
H -2.772 1.555 0.897
H -2.652 1.884 -0.819
H -0.971 -0.120 0.732
H -0.509 2.236 1.279
H -0.262 2.613 -0.414
H 1.684 1.075 -0.503
H 1.892 2.342 0.694
H 1.078 1.705 3.149
H 1.399 -0.012 4.886
H 2.073 -2.310 4.254
H 2.435 -2.867 1.870
H 2.103 -1.144 0.132
H -0.799 1.837 -2.491
H -0.211 0.792 -4.636
H 0.242 -1.640 -4.757
H 0.096 -3.015 -2.702
H -0.483 -1.959 -0.547

## NC[C@H](CCl)CC(F)F, C5H10ClF2N

Rotational constants (GHz): 1.667, 0.816, 0.649

19
NC[C@H](CCl)CC(F)F C5H10ClF2N
N -0.923 -0.498 2.421
C -0.912 0.382 1.256
C -0.122 -0.253 0.116
C 1.326 -0.489 0.511
Cl 2.247 1.045 0.651
C -0.293 0.570 -1.156
C 0.505 0.057 -2.321
F 0.190 -1.248 -2.569
F 0.186 0.758 -3.441
H -1.575 -1.259 2.284
H -1.226 0.002 3.244
H -0.429 1.317 1.540
H -1.913 0.633 0.889
H -0.535 -1.252 -0.065
H 1.854 -1.095 -0.218
H 1.369 -0.963 1.485
H -1.342 0.572 -1.457
H 0.008 1.603 -0.982
H 1.584 0.118 -2.189